Calculated proton affinities (gas phase, 298.15 K, machine-learned potential, ±0.5 kcal/mol)

**Nc1cnccn1**

| ion formed | atom | proton affinity (kcal/mol) |
| --- | --- | --- |
| Nc1c[nH+]ccn1 | N | 217.8 |
| Nc1cncc[nH+]1 | N | 215.8 |
| [NH3+]c1cnccn1 | N | 200.3 |

**COC(CCO)C(=O)NCOC(C)=O**

| ion formed | atom | proton affinity (kcal/mol) |
| --- | --- | --- |
| COC(CCO)C(=[OH+])NCOC(C)=O | O | 226.5 |

**C#CN1CCOC(CO)C1**

| ion formed | atom | proton affinity (kcal/mol) |
| --- | --- | --- |
| C#C[NH+]1CCOC(CO)C1 | N | 211.6 |
| C#CN1CC[OH+]C(CO)C1 | O | 198.1 |

**N=C(CC(F)(F)F)OCOC(F)(F)F**

| ion formed | atom | proton affinity (kcal/mol) |
| --- | --- | --- |
| [NH2+]=C(CC(F)(F)F)OCOC(F)(F)F | N | 211.4 |
| N=C(CC(F)(F)F)[OH+]COC(F)(F)F | O | 173.6 |